Calculated positions (Å) and forces (kcal/mol/Å, ±0.2), distorted molecules. Atoms in the order of the SMILES, hydrogens last

# C=C[C@@H](CCl)S/C=C/C(C)=O

Energy above the relaxed shape: 92.6 kcal/mol

22
positions, forces
C 2.235 1.262 1.618 -299.6 -42.7 49.3
C 1.276 0.349 2.308 99.8 79.6 -84.1
C -0.147 0.543 2.307 -45.4 -54.5 44.6
C -0.772 1.787 1.897 -25.2 31.7 -80.5
Cl -0.213 3.127 2.954 -11.9 -2.1 -6.9
S -1.027 -0.885 1.402 25.3 25.2 -2.8
C -0.339 -0.582 -0.205 74.6 74.0 122.0
C -0.749 -1.157 -1.216 -125.3 -117.3 -205.7
C -0.123 -0.932 -2.740 -141.3 -124.6 151.7
C -0.575 -1.817 -3.753 -55.9 115.8 -96.3
O 0.810 -0.323 -2.726 191.2 144.5 -32.5
H 1.685 2.111 1.190 28.3 -2.8 3.8
H 3.144 1.100 1.715 191.2 -26.5 7.5
H 1.524 -0.631 2.614 20.6 -15.1 16.0
H -0.503 0.318 3.354 5.6 3.6 -17.9
H -0.439 2.007 0.756 -19.7 -2.8 60.4
H -1.916 1.638 1.878 43.0 17.4 7.2
H 0.595 0.048 -0.341 -26.7 -11.3 14.0
H -1.687 -1.907 -1.316 47.0 40.1 20.2
H -1.674 -1.643 -3.901 19.4 -0.5 -3.7
H -0.007 -1.467 -4.647 -15.8 -15.7 5.3
H -0.502 -2.781 -3.629 20.9 -116.0 28.6

# C=C/C=C(\C=C)C(=O)C(N)=O

Energy above the relaxed shape: 23.8 kcal/mol

20
positions, forces
C -0.744 2.565 -1.907 46.4 44.3 -43.1
C -1.063 1.704 -1.017 -8.2 -82.9 100.2
C -0.086 0.728 -0.435 63.9 38.0 -75.4
C -0.229 -0.339 0.343 -83.7 26.7 2.2
C -1.605 -0.629 0.849 25.4 -35.0 59.1
C -2.715 -0.739 0.140 -6.8 -6.4 18.5
C 0.856 -1.040 0.911 18.9 -18.7 6.9
O 0.721 -1.772 1.871 -2.6 -7.4 13.7
C 2.234 -0.987 0.300 65.4 -11.4 -38.6
N 3.199 -1.497 1.196 -9.7 60.4 -109.2
O 2.488 -0.660 -0.895 -12.6 -16.5 76.1
H -1.399 3.328 -2.154 -30.5 26.9 -14.8
H 0.248 2.689 -2.323 0.6 -10.9 -0.7
H -2.010 1.709 -0.476 -0.7 3.1 -13.8
H 0.979 0.865 -0.854 -39.2 0.9 18.0
H -1.598 -0.950 1.941 -5.4 12.8 -33.1
H -2.723 -0.576 -0.879 4.3 9.5 -47.3
H -3.666 -1.065 0.515 -1.6 0.9 13.9
H 2.908 -1.896 2.003 -20.2 -31.1 62.3
H 4.135 -1.562 0.834 -3.6 -3.3 5.3